Computed conformers (gas phase, atoms numbered as in the SMILES, hydrogens last, ±0.1 kcal/mol)

CC#C[C@@H](N)Cc1ccc(F)cc1

conformer	shape	energy above the lowest (kcal/mol)
1	C3-C4-N5-H18 57°; C3-C4-C6-C7 -66°; C4-C6-C7-C8 88°	0.00
2	C3-C4-N5-H18 -57°; C3-C4-C6-C7 62°; C4-C6-C7-C8 85°	0.74
3	C3-C4-N5-H18 -170°; C3-C4-C6-C7 177°; C4-C6-C7-C8 97°	0.95
4	C3-C4-N5-H18 -50°; C3-C4-C6-C7 64°; C4-C6-C7-C8 85°	1.73
5	C3-C4-N5-H18 178°; C3-C4-C6-C7 -64°; C4-C6-C7-C8 86°	1.87

CC#CC[C@@H](N)CCO

conformer	shape	energy above the lowest (kcal/mol)
1	C3-C4-C5-N6 57°; C4-C5-N6-H16 59°; C4-C5-C7-C8 172°; C5-C7-C8-O9 69°; C7-C8-O9-H22 -48°; hydrogen bond O9-H···N6 1.99 Å	0.00
2	C3-C4-C5-N6 -60°; C4-C5-N6-H16 -63°; C4-C5-C7-C8 171°; C5-C7-C8-O9 69°; C7-C8-O9-H22 -45°; hydrogen bond O9-H···N6 1.98 Å	0.19
3	C3-C4-C5-N6 64°; C4-C5-N6-H16 -53°; C4-C5-C7-C8 -58°; C5-C7-C8-O9 -64°; C7-C8-O9-H22 42°; hydrogen bond O9-H···N6 1.98 Å	0.83
4	C3-C4-C5-N6 -179°; C4-C5-N6-H16 -57°; C4-C5-C7-C8 -55°; C5-C7-C8-O9 -64°; C7-C8-O9-H22 42°; hydrogen bond O9-H···N6 2.00 Å	1.50
5	C3-C4-C5-N6 61°; C4-C5-N6-H16 -57°; C4-C5-C7-C8 170°; C5-C7-C8-O9 64°; C7-C8-O9-H22 55°; hydrogen bond N6-H···O9 2.24 Å	2.87

CC#CC[C@@H](N)OC(F)(F)F

conformer	shape	energy above the lowest (kcal/mol)
1	C3-C4-C5-N6 -55°; C4-C5-N6-H18 56°; C4-C5-O7-C8 143°; C5-O7-C8-F9 174°	0.00
2	C3-C4-C5-N6 64°; C4-C5-N6-H18 -180°; C4-C5-O7-C8 145°; C5-O7-C8-F9 -65°	1.25
3	C3-C4-C5-N6 -57°; C4-C5-N6-H18 56°; C4-C5-O7-C8 68°; C5-O7-C8-F9 41°	1.37
4	C3-C4-C5-N6 -45°; C4-C5-N6-H18 55°; C4-C5-O7-C8 -56°; C5-O7-C8-F9 -50°	3.60
5	C3-C4-C5-N6 171°; C4-C5-N6-H18 -177°; C4-C5-O7-C8 -51°; C5-O7-C8-F9 -163°	3.86

CC#CC[C@@H](N)Oc1ccccc1

conformer	shape	energy above the lowest (kcal/mol)
1	C3-C4-C5-N6 -55°; C4-C5-N6-H20 56°; C4-C5-O7-C8 169°; C5-O7-C8-C9 172°	0.00
2	C3-C4-C5-N6 -56°; C4-C5-N6-H20 57°; C4-C5-O7-C8 75°; C5-O7-C8-C9 -176°	0.62
3	C3-C4-C5-N6 175°; C4-C5-N6-H20 60°; C4-C5-O7-C8 164°; C5-O7-C8-C9 -3°	0.77
4	C3-C4-C5-N6 -58°; C4-C5-N6-H20 177°; C4-C5-O7-C8 67°; C5-O7-C8-C9 70°	1.10
5	C3-C4-C5-N6 -58°; C4-C5-N6-H20 57°; C4-C5-O7-C8 67°; C5-O7-C8-C9 70°	1.10

CC#CC[C@@H](N)c1ccc(N)cc1

conformer	shape	energy above the lowest (kcal/mol)
1	C3-C4-C5-N6 61°; C4-C5-N6-H20 -58°; C4-C5-C7-C8 -78°; C9-C10-N11-H24 -156°	0.00
2	C3-C4-C5-N6 176°; C4-C5-N6-H20 178°; C4-C5-C7-C8 102°; C9-C10-N11-H24 -156°	1.00
3	C3-C4-C5-N6 176°; C4-C5-N6-H20 178°; C4-C5-C7-C8 -76°; C9-C10-N11-H24 -156°	1.04
4	C3-C4-C5-N6 -62°; C4-C5-N6-H20 172°; C4-C5-C7-C8 89°; C9-C10-N11-H24 -156°	1.20
5	C3-C4-C5-N6 174°; C4-C5-N6-H20 63°; C4-C5-C7-C8 111°; C9-C10-N11-H24 -27°	1.97

CC(=O)[C@@H](N)CC(C)C

conformer	shape	energy above the lowest (kcal/mol)
1	C1-C2-C4-N5 175°; C2-C4-N5-H14 65°; C2-C4-C6-C7 179°; C4-C6-C7-C8 -59°	0.00
2	C1-C2-C4-N5 151°; C2-C4-N5-H14 38°; C2-C4-C6-C7 176°; C4-C6-C7-C8 175°	0.92
3	C1-C2-C4-N5 135°; C2-C4-N5-H14 50°; C2-C4-C6-C7 60°; C4-C6-C7-C8 63°	1.13
4	C1-C2-C4-N5 168°; C2-C4-N5-H14 -70°; C2-C4-C6-C7 -47°; C4-C6-C7-C8 -57°	1.82